# Deprotonation enthalpies of CC(C)(C)NC(N)=O (calculated, isolated molecules, 298.15 K, ±0.02 eV)

| ion formed | atom | deprotonation enthalpy (eV) |
| --- | --- | --- |
| CC(C)(C)[N-]C(N)=O | N | 15.595 |
| CC(C)(C)NC([NH-])=O | N | 15.680 |